# Computed conformers (gas phase, atoms numbered as in the SMILES, hydrogens last, ±0.1 kcal/mol)

## CCO[SiH2]CC(C)=O

conformer,shape,energy above the lowest (kcal/mol)
1,C1-C2-O3-Si4 -179°; C2-O3-Si4-C5 -178°; O3-Si4-C5-C6 60°; Si4-C5-C6-C7 -92°,0.00
2,C1-C2-O3-Si4 -177°; C2-O3-Si4-C5 -57°; O3-Si4-C5-C6 -44°; Si4-C5-C6-C7 -85°,0.00
3,C1-C2-O3-Si4 -172°; C2-O3-Si4-C5 -68°; O3-Si4-C5-C6 79°; Si4-C5-C6-C7 93°,0.19
4,C1-C2-O3-Si4 111°; C2-O3-Si4-C5 -161°; O3-Si4-C5-C6 58°; Si4-C5-C6-C7 -94°,0.40
5,C1-C2-O3-Si4 -118°; C2-O3-Si4-C5 -57°; O3-Si4-C5-C6 -40°; Si4-C5-C6-C7 -85°,0.81

## COc1ccc(C(=O)O[C@]23CCC[C@@H]2CCC3)s1

conformer,shape,energy above the lowest (kcal/mol)
1,C1-O2-C3-C4 0°; C5-C6-C7-O8 0°; C6-C7-O9-C10 180°; C7-O9-C10-C11 -71°,0.00
2,C1-O2-C3-C4 180°; C5-C6-C7-O8 0°; C6-C7-O9-C10 -180°; C7-O9-C10-C11 -71°,0.39
3,C1-O2-C3-C4 0°; C5-C6-C7-O8 179°; C6-C7-O9-C10 -180°; C7-O9-C10-C11 -71°,0.54
4,C1-O2-C3-C4 -180°; C5-C6-C7-O8 -179°; C6-C7-O9-C10 -180°; C7-O9-C10-C11 -71°,0.70